Computed enthalpies of isomers (gas phase, 298.15 K)

**C10H13F3N4O4 (±0.04 eV)**

{"isomer": "NN[C@]1(OC(F)(F)F)COC[C@@H](Oc2cc(O)ncn2)C1", "delta_h_relative_to_the_lowest_isomer_listed_ev": 0.000}
{"isomer": "CC(=O)n1nc(C[C@H](O)[C@@H](N)OC(F)(F)F)cc1/C=N/O", "delta_h_relative_to_the_lowest_isomer_listed_ev": 0.581}

**C12H13F2N5OS (±0.013 eV)**

{"isomer": "N#C[C@H]1SC[C@H]1C(=O)Cc1[nH]nc(/C=C/C(F)F)c1NN", "delta_h_relative_to_the_lowest_isomer_listed_ev": 0.000}
{"isomer": "N#C[C@H]1SC[C@@H]1C(=O)Cc1[nH]nc(/C=C/C(F)F)c1NN", "delta_h_relative_to_the_lowest_isomer_listed_ev": 0.068}
{"isomer": "N#C[C@H]1SC[C@H]1C(=O)Cc1[nH]nc(/C=C\\C(F)F)c1NN", "delta_h_relative_to_the_lowest_isomer_listed_ev": 0.131}
{"isomer": "N#C[C@H]1SC[C@@H]1C(=O)Cc1[nH]nc(/C=C\\C(F)F)c1NN", "delta_h_relative_to_the_lowest_isomer_listed_ev": 0.131}

**C5H9NO4 (±0.009 eV)**

{"isomer": "N[C@](O)(C[C@H]1CO1)C(=O)O", "delta_h_relative_to_the_lowest_isomer_listed_ev": 0.000}
{"isomer": "N[C@](O)(C[C@@H]1CO1)C(=O)O", "delta_h_relative_to_the_lowest_isomer_listed_ev": 0.049}

**C9H13N3OS (±0.01 eV)**

{"isomer": "N[C@H]1CCC[C@H]1NC(=O)c1cncs1", "delta_h_relative_to_the_lowest_isomer_listed_ev": 0.000}
{"isomer": "N[C@H]1CCC[C@@H]1NC(=O)c1cncs1", "delta_h_relative_to_the_lowest_isomer_listed_ev": 0.043}